# Computed enthalpies of homolysis (gas phase, 298.15 K, ±2 kJ/mol)

## N#Cc1ccccc1F

bond	radicals formed	enthalpy of homolysis (kJ/mol)
C-H	N#Cc1cc[c]cc1F + [H]	475
C-H	N#Cc1c[c]ccc1F + [H]	478
C-H	N#Cc1[c]cccc1F + [H]	481
C-H	N#Cc1ccc[c]c1F + [H]	485
C-F	N#Cc1[c]cccc1 + [F]	527
C-C	[C]#N + Fc1[c]cccc1	560

## N#Cc1ccccc1N

bond	radicals formed	enthalpy of homolysis (kJ/mol)
N-H	N#Cc1ccccc1[NH] + [H]	391
C-N	N#Cc1[c]cccc1 + [NH2]	454
C-H	N#Cc1cc[c]cc1N + [H]	472
C-H	N#Cc1ccc[c]c1N + [H]	476
C-H	N#Cc1[c]cccc1N + [H]	478
C-H	N#Cc1c[c]ccc1N + [H]	479
C-C	[C]#N + Nc1[c]cccc1	572

## N#Cc1ccccc1O

bond	radicals formed	enthalpy of homolysis (kJ/mol)
O-H	N#Cc1ccccc1[O] + [H]	382
C-H	N#Cc1cc[c]cc1O + [H]	473
C-H	N#Cc1c[c]ccc1O + [H]	479
C-H	N#Cc1[c]cccc1O + [H]	479
C-O	N#Cc1[c]cccc1 + [OH]	481
C-H	N#Cc1ccc[c]c1O + [H]	483
C-C	[C]#N + Oc1[c]cccc1	568